## Bond lengths and angles, computed (isolated molecules, atoms numbered as in the SMILES, hydrogens last)

### CCC[C@@H](O)C(=O)OC

bond: length (Å)
C1-C2: 1.522
C2-C3: 1.521
C3-C4: 1.526
C4-O5: 1.406
C4-C6: 1.514
C6=O7: 1.207
C6-O8: 1.333
O8-C9: 1.434

angle: value (degrees)
C1-C2-C3: 111.8
C2-C3-C4: 113.5
C3-C4-O5: 110.9
C3-C4-C6: 111.4
O5-C4-C6: 109.1
C4-C6-O7: 123.3
C4-C6-O8: 112.4
O7-C6-O8: 124.3
C6-O8-C9: 114.6

### C=C[C@@H](O)C(=O)OCNC(C)=O

bond: length (Å)
C1=C2: 1.329
C2-C3: 1.509
C3-O4: 1.399
C3-C5: 1.517
C5=O6: 1.210
C5-O7: 1.329
O7-C8: 1.451
C8-N9: 1.416
N9-C10: 1.376
C10-C11: 1.506
C10=O12: 1.213

angle: value (degrees)
C1-C2-C3: 123.1
C2-C3-O4: 113.2
C2-C3-C5: 108.7
O4-C3-C5: 109.4
C3-C5-O6: 122.7
C3-C5-O7: 112.6
O6-C5-O7: 124.7
C5-O7-C8: 114.5
O7-C8-N9: 112.6
C8-N9-C10: 120.8
N9-C10-C11: 114.5
N9-C10-O12: 121.9
C11-C10-O12: 123.6

### C=C[C@@H]1C[C@@H]2[C@H]1NN(CO)[C@H]2S(=O)(=O)C1CCC1

bond: length (Å)
C1=C2: 1.333
C2-C3: 1.485
C3-C4: 1.552
C4-C5: 1.545
C5-C6: 1.552
C6-N7: 1.457
N7-N8: 1.462
N8-C9: 1.445
C9-O10: 1.403
N8-C11: 1.440
C11-S12: 1.829
S12=O13: 1.439
S12=O14: 1.449
S12-C15: 1.768
C15-C16: 1.541
C16-C17: 1.545
C17-C18: 1.546
C6-C3: 1.561
C18-C15: 1.546
C11-C5: 1.527

angle: value (degrees)
C1-C2-C3: 124.5
C2-C3-C4: 117.1
C2-C3-C6: 116.3
C4-C3-C6: 89.0
C3-C4-C5: 90.7
C4-C5-C6: 89.5
C4-C5-C11: 114.6
C6-C5-C11: 103.0
C5-C6-N7: 105.2
C5-C6-C3: 90.1
N7-C6-C3: 117.8
C6-N7-N8: 101.6
N7-N8-C9: 113.9
N7-N8-C11: 104.4

### CC[C@@H]1CCCc2oc(S(C)(=O)=O)nc21

bond: length (Å)
C1-C2: 1.522
C2-C3: 1.528
C3-C4: 1.537
C4-C5: 1.531
C5-C6: 1.535
C6-C7: 1.478
C7:O8: 1.371
O8:C9: 1.346
C9-S10: 1.771
S10-C11: 1.758
S10=O12: 1.429
S10=O13: 1.429
C9:N14: 1.290
N14:C15: 1.396
C15-C3: 1.492
C15:C7: 1.350

angle: value (degrees)
C1-C2-C3: 113.2
C2-C3-C4: 112.7
C2-C3-C15: 111.4
C4-C3-C15: 107.4
C3-C4-C5: 113.1
C4-C5-C6: 112.1
C5-C6-C7: 106.4
C6-C7-O8: 123.3
C6-C7-C15: 128.1
O8-C7-C15: 108.5
C7-O8-C9: 103.2
O8-C9-S10: 117.0
O8-C9-N14: 116.2
S10-C9-N14: 126.8

### CS(=O)(=O)C(=O)CC(N)=O

bond: length (Å)
C1-S2: 1.759
S2=O3: 1.432
S2=O4: 1.441
S2-C5: 1.837
C5=O6: 1.198
C5-C7: 1.504
C7-C8: 1.535
C8-N9: 1.351
C8=O10: 1.211

angle: value (degrees)
C1-S2-O3: 109.8
C1-S2-O4: 109.2
C1-S2-C5: 103.3
O3-S2-O4: 119.5
O3-S2-C5: 107.1
O4-S2-C5: 106.7
S2-C5-O6: 119.1
S2-C5-C7: 114.0
O6-C5-C7: 126.8
C5-C7-C8: 112.1
C7-C8-N9: 115.0
C7-C8-O10: 120.8
N9-C8-O10: 124.2

### O=S(=O)(NC1CCCC1)[C@H]1[C@@H]2CCOC[C@@H]21

bond: length (Å)
O1=S2: 1.429
S2=O3: 1.433
S2-N4: 1.637
N4-C5: 1.459
C5-C6: 1.529
C6-C7: 1.542
C7-C8: 1.548
C8-C9: 1.527
S2-C10: 1.743
C10-C11: 1.507
C11-C12: 1.518
C12-C13: 1.520
C13-O14: 1.420
O14-C15: 1.413
C15-C16: 1.508
C9-C5: 1.526
C16-C10: 1.501
C16-C11: 1.505

angle: value (degrees)
O1-S2-O3: 120.7
O1-S2-N4: 105.6
O1-S2-C10: 108.8
O3-S2-N4: 110.5
O3-S2-C10: 106.8
N4-S2-C10: 103.0
S2-N4-C5: 120.1
N4-C5-C6: 111.5
N4-C5-C9: 116.5
C6-C5-C9: 103.3
C5-C6-C7: 104.9
C6-C7-C8: 105.8
C7-C8-C9: 104.9
C8-C9-C5: 102.3